Computed enthalpies of isomers (gas phase, 298.15 K)

C7H10F3N (±0.5 kcal/mol)

{"isomer": "NC/C(=C\\C(F)(F)F)C1CC1", "delta_h_relative_to_the_lowest_isomer_listed_kcal_per_mol": 25.0}
{"isomer": "NC[C@@H]1CCC=C1C(F)(F)F", "delta_h_relative_to_the_lowest_isomer_listed_kcal_per_mol": 0.0}

C7H12O3S (±0.2 kcal/mol)

{"isomer": "O=C(O)[C@@H]1CC[C@@H](O)CCS1", "delta_h_relative_to_the_lowest_isomer_listed_kcal_per_mol": 0.0}
{"isomer": "O=C(O)[C@@H]1CC[C@H](O)CCS1", "delta_h_relative_to_the_lowest_isomer_listed_kcal_per_mol": 0.0}

C6H11NO3 (±0.5 kcal/mol)

{"isomer": "CC(=O)NCOC[C@@H]1CO1", "delta_h_relative_to_the_lowest_isomer_listed_kcal_per_mol": 28.2}
{"isomer": "CC(=O)COCNC(C)=O", "delta_h_relative_to_the_lowest_isomer_listed_kcal_per_mol": 0.0}

C7H13NO4 (±0.2 kcal/mol)

{"isomer": "COCC/C(=N/CC(=O)O)OC", "delta_h_relative_to_the_lowest_isomer_listed_kcal_per_mol": 5.2}
{"isomer": "COCC/C(=N\\CC(=O)O)OC", "delta_h_relative_to_the_lowest_isomer_listed_kcal_per_mol": 0.0}

C11H16F3NO3S (±0.3 kcal/mol)

{"isomer": "O=C(O)CC[C@@]12CNCS[C@H]1C[C@@]2(CO)C(F)(F)F", "delta_h_relative_to_the_lowest_isomer_listed_kcal_per_mol": 11.2}
{"isomer": "O=C(O)CC[C@@]12CNCS[C@H]1C[C@]2(CO)C(F)(F)F", "delta_h_relative_to_the_lowest_isomer_listed_kcal_per_mol": 9.7}
{"isomer": "O=C(O)CC[C@@]12CNCS[C@@H]1C[C@]2(CO)C(F)(F)F", "delta_h_relative_to_the_lowest_isomer_listed_kcal_per_mol": 0.7}
{"isomer": "O=C(O)CC[C@@]12CNCS[C@@H]1C[C@@]2(CO)C(F)(F)F", "delta_h_relative_to_the_lowest_isomer_listed_kcal_per_mol": 0.0}

C5H8O2S (±0.4 kcal/mol)

{"isomer": "CS(=O)(=O)C1=CCC1", "delta_h_relative_to_the_lowest_isomer_listed_kcal_per_mol": 49.2}
{"isomer": "CC(=C=O)C[S@@](C)=O", "delta_h_relative_to_the_lowest_isomer_listed_kcal_per_mol": 41.8}
{"isomer": "C=CC(=O)C[S@@](C)=O", "delta_h_relative_to_the_lowest_isomer_listed_kcal_per_mol": 37.3}
{"isomer": "O=C=C(CS)CCO", "delta_h_relative_to_the_lowest_isomer_listed_kcal_per_mol": 30.8}
{"isomer": "O=C(/C=C/CS)CO", "delta_h_relative_to_the_lowest_isomer_listed_kcal_per_mol": 22.0}
{"isomer": "CS[C@@H](C=O)CC=O", "delta_h_relative_to_the_lowest_isomer_listed_kcal_per_mol": 18.5}
{"isomer": "O=CCC(S)CC=O", "delta_h_relative_to_the_lowest_isomer_listed_kcal_per_mol": 17.4}
{"isomer": "CSC1(C(=O)O)CC1", "delta_h_relative_to_the_lowest_isomer_listed_kcal_per_mol": 10.6}
{"isomer": "CS/C(O)=C/C(C)=O", "delta_h_relative_to_the_lowest_isomer_listed_kcal_per_mol": 4.5}
{"isomer": "CC(=O)/C=C(\\O)CS", "delta_h_relative_to_the_lowest_isomer_listed_kcal_per_mol": 4.4}
{"isomer": "CC(C)C(=O)C(=O)S", "delta_h_relative_to_the_lowest_isomer_listed_kcal_per_mol": 4.0}
{"isomer": "CC(=O)CSC(C)=O", "delta_h_relative_to_the_lowest_isomer_listed_kcal_per_mol": 0.0}